# Computed conformers (isolated molecules, atoms numbered as in the SMILES, hydrogens last, ±0.4 kJ/mol)

## CC(=O)C[C@H](CO)[Si](C)(C)C

conformer	shape	relative energy (kJ/mol)
1	C1-C2-C4-C5 170°; C2-C4-C5-C6 -81°; C4-C5-C6-O7 47°; C5-C6-O7-H20 45°; C4-C5-Si8-C9 56°; hydrogen bond O7-H···O3 2.19 Å	0.00
2	C1-C2-C4-C5 -90°; C2-C4-C5-C6 -49°; C4-C5-C6-O7 -52°; C5-C6-O7-H20 78°; C4-C5-Si8-C9 -175°; hydrogen bond O7-H···O3 2.11 Å	2.25
3	C1-C2-C4-C5 170°; C2-C4-C5-C6 -70°; C4-C5-C6-O7 -69°; C5-C6-O7-H20 174°; C4-C5-Si8-C9 166°	3.78
4	C1-C2-C4-C5 -166°; C2-C4-C5-C6 -152°; C4-C5-C6-O7 59°; C5-C6-O7-H20 60°; C4-C5-Si8-C9 -163°	5.68
5	C1-C2-C4-C5 116°; C2-C4-C5-C6 55°; C4-C5-C6-O7 44°; C5-C6-O7-H20 -81°; C4-C5-Si8-C9 -166°; hydrogen bond O7-H···O3 2.11 Å	6.62

## CC(=O)C[C@H](O)Cl

conformer	shape	relative energy (kJ/mol)
1	C1-C2-C4-C5 141°; C2-C4-C5-O6 58°; C4-C5-O6-H14 -43°; hydrogen bond O6-H···O3 1.90 Å	0.00
2	C1-C2-C4-C5 114°; C2-C4-C5-O6 -64°; C4-C5-O6-H14 174°	11.08
3	C1-C2-C4-C5 -153°; C2-C4-C5-O6 -169°; C4-C5-O6-H14 178°	11.33
4	C1-C2-C4-C5 -172°; C2-C4-C5-O6 -62°; C4-C5-O6-H14 64°; hydrogen bond O6-H···O3 2.05 Å	12.93
5	C1-C2-C4-C5 -50°; C2-C4-C5-O6 71°; C4-C5-O6-H14 178°	18.13

## C/N=C(/Cc1ccccc1)CC(F)F

conformer	shape	relative energy (kJ/mol)
1	N2-C3-C4-C5 116°; C3-C4-C5-C6 -66°; N2-C3-C11-C12 -86°; C3-C11-C12-F13 61°	0.00
2	N2-C3-C4-C5 -113°; C3-C4-C5-C6 -112°; N2-C3-C11-C12 -91°; C3-C11-C12-F13 -65°	3.12
3	N2-C3-C4-C5 112°; C3-C4-C5-C6 -65°; N2-C3-C11-C12 98°; C3-C11-C12-F13 -57°	4.46
4	N2-C3-C4-C5 -115°; C3-C4-C5-C6 -112°; N2-C3-C11-C12 -100°; C3-C11-C12-F13 57°	4.48

## CC(C)(C)CO[SiH2]CC#N

conformer	shape	relative energy (kJ/mol)
1	C1-C2-C5-O6 -180°; C2-C5-O6-Si7 -172°; C5-O6-Si7-C8 -77°; O6-Si7-C8-C9 63°	0.00
2	C1-C2-C5-O6 180°; C2-C5-O6-Si7 -180°; C5-O6-Si7-C8 -82°; O6-Si7-C8-C9 58°	0.13
3	C1-C2-C5-O6 -60°; C2-C5-O6-Si7 -180°; C5-O6-Si7-C8 180°; O6-Si7-C8-C9 180°	2.25
4	C1-C2-C5-O6 60°; C2-C5-O6-Si7 -171°; C5-O6-Si7-C8 49°; O6-Si7-C8-C9 46°	2.69
5	C1-C2-C5-O6 62°; C2-C5-O6-Si7 -157°; C5-O6-Si7-C8 -71°; O6-Si7-C8-C9 -179°	3.17